**Calculated geometry and vibrations of NNc1ccc(CCO)o1, C6H10N2O2 (isolated molecules, Å, at the energy minimum)**

Harmonic vibrations (cm^-1): 45, 70, 106, 156, 193, 256, 279, 351, 369, 390, 481, 492, 601, 642, 675, 704, 751, 795, 830, 874, 929, 944, 988, 1007, 1020, 1066, 1094, 1187, 1198, 1217, 1234, 1276, 1292, 1339, 1368, 1377, 1390, 1430, 1468, 1513, 1521, 1644, 1666, 1694, 3021, 3052, 3108, 3115, 3257, 3276, 3444, 3563, 3582, 3793
Zero-point energy: 437 kJ/mol
Entropy at 298.15 K (vibrations below 60 cm^-1 counted as 60): 412.0 J/(mol K)
Rotational constants (GHz): 3.124, 0.688, 0.662

20
C6H10N2O2
N -1.922 -3.080 -0.939
N -1.641 -2.194 0.123
C -1.099 -0.973 -0.233
C -1.090 -0.257 -1.387
C -0.422 0.976 -1.057
C -0.081 0.913 0.251
C 0.695 1.789 1.161
C 2.131 1.295 1.324
O 2.832 1.309 0.095
O -0.491 -0.300 0.771
H -2.832 -2.840 -1.309
H -1.242 -2.954 -1.684
H -1.111 -2.659 0.844
H -1.518 -0.544 -2.330
H -0.229 1.807 -1.713
H 0.713 2.794 0.740
H 0.211 1.836 2.138
H 2.679 1.953 1.994
H 2.125 0.291 1.758
H 2.293 0.838 -0.547